Enthalpies of isomers of C12H11ClO2, calculated (gas phase, 298.15 K, from a machine-learned potential, ±1 kJ/mol)

{"isomer": "C=C/C=C(/Cl)C(=O)c1ccc(OC)cc1", "relative_enthalpy_kj_per_mol": 6}
{"isomer": "C=C/C=C(\\Cl)C(=O)c1ccc(OC)cc1", "relative_enthalpy_kj_per_mol": 0}